Calculated bond dissociation enthalpy by substituent (gas phase, 298.15 K, ±0.02 eV)

| substituent | molecule | product | bond dissociation enthalpy (eV) |
| --- | --- | --- | --- |
| H | CC(=O)NCCCO | CC([NH])=O + [CH2]CCO | 4.215 |
| 4-fluorophenyl | O=C(Cc1ccc(F)cc1)NCCCO | [NH]C(=O)Cc1ccc(F)cc1 + [CH2]CCO | 4.301 |
| dimethylphosphino | CP(C)CC(=O)NCCCO | CP(C)CC([NH])=O + [CH2]CCO | 4.366 |
| benzyl | O=C(CCc1ccccc1)NCCCO | [NH]C(=O)CCc1ccccc1 + [CH2]CCO | 4.407 |
| mercapto | O=C(CS)NCCCO | [NH]C(=O)CS + [CH2]CCO | 4.447 |
| acetyl | CC(=O)CC(=O)NCCCO | CC(=O)CC([NH])=O + [CH2]CCO | 4.476 |
| ethynyl | C#CCC(=O)NCCCO | C#CCC([NH])=O + [CH2]CCO | 4.495 |

| substituent | molecule | product | bond dissociation enthalpy (eV) |
| --- | --- | --- | --- |
| H | c1ccncc1 (pyridine) | [c]1ccccn1 + [H] | 4.651 |
| tert-butyl | CC(C)(C)c1cccnc1 (3-tert-butylpyridine) | CC(C)(C)c1cc[c]nc1 + [H] | 4.652 |
| aminomethyl | NCc1cccnc1 (3-aminomethylpyridine) | NCc1cc[c]nc1 + [H] | 4.654 |
| hydroxymethyl | OCc1cccnc1 (3-hydroxymethylpyridine) | OCc1cc[c]nc1 + [H] | 4.657 |
| ethyl | CCc1cccnc1 (3-ethylpyridine) | CCc1cc[c]nc1 + [H] | 4.658 |
| methoxycarbonyl | COC(=O)c1cccnc1 (3-methoxycarbonylpyridine) | COC(=O)c1cc[c]nc1 + [H] | 4.665 |
| acetyl | CC(=O)c1cccnc1 (3-acetylpyridine) | CC(=O)c1cc[c]nc1 + [H] | 4.665 |
| vinyl | C=Cc1cccnc1 (3-vinylpyridine) | C=Cc1cc[c]nc1 + [H] | 4.666 |
| carboxy | O=C(O)c1cccnc1 (3-carboxypyridine) | O=C(O)c1cc[c]nc1 + [H] | 4.666 |
| phenyl | c1ccc(-c2cccnc2)cc1 (3-phenylpyridine) | [c]1ccc(-c2ccccc2)cn1 + [H] | 4.667 |
| formyl | O=Cc1cccnc1 (3-formylpyridine) | O=Cc1cc[c]nc1 + [H] | 4.668 |
| carbamoyl | NC(=O)c1cccnc1 (3-carbamoylpyridine) | NC(=O)c1cc[c]nc1 + [H] | 4.672 |
| ethynyl | C#Cc1cccnc1 (3-ethynylpyridine) | C#Cc1cc[c]nc1 + [H] | 4.674 |
| methylthio | CSc1cccnc1 (3-methylthiopyridine) | CSc1cc[c]nc1 + [H] | 4.675 |
| trifluoromethyl | FC(F)(F)c1cccnc1 (3-trifluoromethylpyridine) | FC(F)(F)c1cc[c]nc1 + [H] | 4.675 |
| methoxy | COc1cccnc1 (3-methoxypyridine) | COc1cc[c]nc1 + [H] | 4.685 |
| mercapto | Sc1cccnc1 (3-mercaptopyridine) | Sc1cc[c]nc1 + [H] | 4.689 |
| chloro | Clc1cccnc1 (3-chloropyridine) | Clc1cc[c]nc1 + [H] | 4.694 |
| dimethylamino | CN(C)c1cccnc1 (3-dimethylaminopyridine) | CN(C)c1cc[c]nc1 + [H] | 4.696 |
| acetamido | CC(=O)Nc1cccnc1 (3-acetamidopyridine) | CC(=O)Nc1cc[c]nc1 + [H] | 4.706 |